## Vibrations (computed, gas phase, harmonic)

### O=Cc1cc(C#Cc2cnncc2Cl)c(CCOC(F)(F)F)o1, C14H8ClF3N2O3

Frequencies (harmonic, cm-1): 7, 16, 27, 36, 39, 52, 63, 91, 112, 127, 133, 168, 178, 189, 232, 237, 248, 295, 313, 333, 357, 416, 440, 442, 455, 474, 496, 533, 565, 574, 612, 626, 634, 641, 676, 709, 743, 758, 766, 795, 801, 865, 873, 906, 925, 955, 990, 1005, 1014, 1051, 1084, 1097, 1115, 1147, 1155, 1179, 1196, 1228, 1239, 1266, 1268, 1293, 1309, 1313, 1323, 1332, 1361, 1421, 1443, 1459, 1475, 1488, 1529, 1552, 1572, 1600, 1640, 1748, 2288, 2973, 3059, 3071, 3114, 3136, 3199, 3204, 3276
Zero-point energy: 127.4 kcal/mol
Entropy at 298.15 K (vibrations below 60 cm^-1 counted as 60): 637.2 J/(mol K)
Rotational constants (GHz): 0.219, 0.163, 0.097

### CS(=O)(=O)COC(=N)Cc1ccncc1, C9H12N2O3S

Frequencies (harmonic, cm-1): 15, 46, 51, 72, 94, 107, 200, 208, 234, 251, 260, 319, 355, 375, 385, 454, 462, 492, 515, 532, 631, 678, 698, 712, 761, 790, 814, 844, 864, 876, 891, 954, 966, 975, 984, 1008, 1010, 1014, 1049, 1093, 1109, 1117, 1172, 1185, 1230, 1245, 1265, 1277, 1321, 1334, 1359, 1373, 1380, 1398, 1446, 1448, 1455, 1462, 1483, 1531, 1610, 1644, 1718, 3061, 3070, 3091, 3129, 3166, 3170, 3171, 3182, 3182, 3189, 3210, 3535
Zero-point energy: 132.6 kcal/mol
Entropy at 298.15 K (vibrations below 60 cm^-1 counted as 60): 503.3 J/(mol K)
Rotational constants (GHz): 0.913, 0.384, 0.316

### COc1ccc(/C=C(\C)C(C)=O)cc1, C12H14O2

Frequencies (harmonic, cm-1): 35, 51, 63, 100, 106, 170, 180, 193, 229, 240, 260, 328, 347, 361, 426, 434, 459, 479, 539, 564, 606, 615, 648, 729, 774, 786, 824, 846, 861, 903, 946, 958, 985, 1023, 1031, 1037, 1069, 1082, 1123, 1135, 1182, 1198, 1213, 1250, 1280, 1294, 1338, 1345, 1381, 1402, 1432, 1452, 1480, 1482, 1490, 1492, 1499, 1507, 1517, 1554, 1618, 1658, 1679, 1722, 3024, 3042, 3051, 3093, 3113, 3124, 3148, 3162, 3164, 3167, 3174, 3200, 3218, 3221
Zero-point energy: 145.7 kcal/mol
Entropy at 298.15 K (vibrations below 60 cm^-1 counted as 60): 492.9 J/(mol K)
Rotational constants (GHz): 2.302, 0.268, 0.245